Calculated geometry (gas phase, Å, at the energy minimum)

**C[C@H](N)N1CCC[C@@H](Cl)C1, C7H15ClN2**

Rotational constants (GHz): 2.012, 0.641, 0.542

25
C7H15ClN2
C 1.751 0.649 2.114
C 0.543 -0.184 1.728
N 0.886 -1.594 1.861
N -0.011 0.253 0.439
C 0.858 0.024 -0.707
C 0.294 0.720 -1.937
C -1.125 0.243 -2.229
C -1.968 0.399 -0.980
Cl -3.610 -0.269 -1.249
C -1.327 -0.314 0.197
H 2.018 0.439 3.146
H 2.616 0.408 1.495
H 1.529 1.708 2.002
H -0.253 0.010 2.450
H 1.665 -1.838 1.263
H 0.110 -2.194 1.618
H 1.849 0.417 -0.487
H 0.965 -1.053 -0.922
H 0.295 1.797 -1.761
H 0.936 0.524 -2.797
H -1.568 0.796 -3.056
H -1.114 -0.814 -2.506
H -2.107 1.449 -0.734
H -1.290 -1.392 -0.036
H -1.941 -0.183 1.087

**Cc1ccc2c(CN/C=N\O)nnnc2c1, C10H11N5O**

Rotational constants (GHz): 0.787, 0.331, 0.252

27
C10H11N5O
C -2.452 -1.668 -3.125
C -1.517 -0.862 -2.272
C -1.718 -0.821 -0.867
C -0.899 -0.098 -0.039
C 0.175 0.632 -0.597
C 1.094 1.445 0.112
C 1.027 1.632 1.604
N 1.235 0.379 2.299
C 0.587 0.117 3.471
N 0.893 -0.790 4.322
O 2.069 -1.448 3.875
N 2.063 2.089 -0.496
N 2.211 1.989 -1.853
N 1.413 1.280 -2.567
C 0.383 0.591 -1.980
C -0.469 -0.160 -2.815
H -2.186 -1.596 -4.176
H -2.430 -2.719 -2.835
H -3.477 -1.318 -3.005
H -2.541 -1.383 -0.445
H -1.061 -0.099 1.029
H 1.761 2.392 1.872
H 0.037 2.005 1.877
H 2.139 -0.056 2.209
H -0.297 0.699 3.694
H 2.232 -2.072 4.584
H -0.271 -0.161 -3.878

**CN(C)[C@H]1CCc2nnoc2C1, C8H13N3O**

Rotational constants (GHz): 2.360, 0.556, 0.496

25
C8H13N3O
C 0.656 -1.084 -2.142
N -0.203 -1.442 -1.026
C 0.205 -2.722 -0.475
C -0.315 -0.408 -0.000
C 1.019 0.181 0.493
C 0.834 1.042 1.749
C -0.314 1.954 1.504
N -0.662 3.100 2.183
N -1.685 3.619 1.679
O -2.104 2.792 0.564
C -1.224 1.796 0.516
C -1.268 0.697 -0.478
H 0.370 -0.119 -2.555
H 0.539 -1.830 -2.926
H 1.721 -1.042 -1.872
H -0.479 -3.018 0.318
H 0.163 -3.475 -1.261
H 1.229 -2.718 -0.072
H -0.795 -0.889 0.858
H 1.454 0.798 -0.298
H 1.723 -0.625 0.699
H 1.738 1.612 1.964
H 0.640 0.408 2.617
H -0.966 1.075 -1.456
H -2.276 0.297 -0.582